**Vibrations (calculated, gas phase, harmonic)**

C#C[C@@H]1CN(P(C)C)[C@@H](P(C)C)[C@H]2SC[C@@]12NN, C12H23N3P2S:

Frequencies (harmonic, cm-1): 43, 66, 75, 87, 91, 104, 115, 124, 150, 160, 183, 193, 202, 210, 214, 232, 242, 253, 260, 270, 297, 308, 314, 332, 340, 358, 386, 412, 451, 484, 516, 568, 607, 634, 644, 649, 652, 688, 696, 705, 716, 722, 743, 782, 825, 827, 834, 838, 862, 884, 896, 907, 924, 962, 967, 983, 985, 1000, 1023, 1057, 1078, 1093, 1131, 1137, 1167, 1187, 1210, 1223, 1247, 1267, 1296, 1305, 1308, 1313, 1320, 1324, 1328, 1350, 1357, 1380, 1394, 1462, 1466, 1467, 1471, 1471, 1480, 1483, 1483, 1489, 1495, 1500, 1670, 2158, 2970, 3016, 3021, 3025, 3028, 3037, 3060, 3068, 3078, 3097, 3100, 3105, 3108, 3110, 3123, 3126, 3130, 3135, 3137, 3446, 3456, 3457, 3573
Zero-point energy: 897 kJ/mol
Entropy at 298.15 K (vibrations below 60 cm^-1 counted as 60): 628.4 J/(mol K)
Rotational constants (GHz): 0.407, 0.300, 0.240

C#C[C@@H]1CN[C@@](C(N)=O)(C(F)(F)S(=O)(=O)CN(C)C)[C@@H]1P(C)C, C13H22F2N3O3PS:

Frequencies (harmonic, cm-1): 19, 40, 50, 68, 76, 81, 104, 109, 122, 129, 141, 144, 164, 186, 197, 204, 215, 230, 232, 242, 247, 255, 259, 270, 275, 288, 308, 314, 329, 335, 348, 382, 383, 408, 430, 450, 474, 499, 520, 550, 587, 615, 623, 646, 668, 670, 690, 694, 707, 729, 734, 753, 758, 834, 836, 842, 852, 882, 900, 937, 949, 973, 975, 982, 1023, 1047, 1081, 1087, 1100, 1129, 1134, 1136, 1154, 1159, 1172, 1188, 1197, 1204, 1221, 1259, 1274, 1306, 1312, 1318, 1334, 1349, 1353, 1359, 1374, 1387, 1390, 1450, 1454, 1463, 1465, 1472, 1476, 1481, 1485, 1488, 1498, 1509, 1517, 1534, 1644, 1780, 2162, 2997, 3017, 3021, 3029, 3046, 3056, 3070, 3079, 3082, 3087, 3109, 3114, 3120, 3127, 3128, 3129, 3148, 3150, 3454, 3537, 3570, 3661
Zero-point energy: 936 kJ/mol
Entropy at 298.15 K (vibrations below 60 cm^-1 counted as 60): 707.2 J/(mol K)
Rotational constants (GHz): 0.442, 0.165, 0.149

C#C[C@@H]1CN[C@@](C(N)=O)(C(F)(F)S(=O)(=O)CN(C)C)[C@H]1P(C)C, C13H22F2N3O3PS:

Frequencies (harmonic, cm-1): 28, 39, 46, 48, 59, 64, 89, 96, 114, 121, 140, 155, 167, 170, 193, 208, 215, 219, 226, 239, 240, 254, 259, 269, 288, 296, 314, 316, 328, 347, 365, 373, 415, 435, 448, 460, 479, 501, 510, 526, 548, 577, 582, 626, 648, 652, 657, 665, 690, 721, 732, 776, 795, 829, 836, 868, 886, 901, 922, 943, 955, 973, 1009, 1021, 1038, 1076, 1082, 1088, 1095, 1125, 1127, 1131, 1148, 1159, 1166, 1191, 1196, 1211, 1229, 1277, 1301, 1309, 1314, 1322, 1325, 1329, 1339, 1350, 1375, 1385, 1388, 1447, 1451, 1470, 1476, 1482, 1484, 1487, 1498, 1505, 1511, 1515, 1520, 1534, 1594, 1769, 2172, 2958, 2963, 2976, 3030, 3033, 3044, 3050, 3061, 3089, 3097, 3115, 3122, 3127, 3129, 3130, 3132, 3137, 3150, 3459, 3514, 3571, 3712
Zero-point energy: 936 kJ/mol
Entropy at 298.15 K (vibrations below 60 cm^-1 counted as 60): 715.7 J/(mol K)
Rotational constants (GHz): 0.367, 0.177, 0.158